Calculated bond strengths (isolated molecules, 298.15 K, some bonds left out, ±0.5 kcal/mol)

CC(=O)OC1CCCCC1C#N

bond	radicals formed	bond dissociation enthalpy (kcal/mol)
C-O	CC([O])=O + N#CC1[CH]CCCC1	91.4
C-H	CC(=O)OC1CCCC[C]1C#N + [H]	92.2
C-C	[CH3] + N#CC1CCCCC1O[C]=O	95.6
C-H	[CH2]C(=O)OC1CCCCC1C#N + [H]	99.3
C-H	CC(=O)OC1C[CH]CCC1C#N + [H]	99.3
C-H	CC(=O)OC1CC[CH]CC1C#N + [H]	100.0
C-H	CC(=O)O[C]1CCCCC1C#N + [H]	100.1
C-H	CC(=O)OC1CCC[CH]C1C#N + [H]	100.6
C-H	CC(=O)OC1[CH]CCCC1C#N + [H]	100.8
C-O	C[C]=O + N#CC1CCCCC1[O]	101.1
C-C	CC(=O)OC1[CH]CCCC1 + [C]#N	120.8

CC(CCC(C)(C)C)C(F)(F)F

bond	radicals formed	bond dissociation enthalpy (kcal/mol)
C-C	[CH2]CC(C)C(F)(F)F + C[C](C)C	85.7
C-C	C[C](C)CCC(C)C(F)(F)F + [CH3]	86.5
C-C	C[CH]C(F)(F)F + [CH2]CC(C)(C)C	89.3
C-C	[CH2]C(C)C(F)(F)F + [CH2]C(C)(C)C	89.5
C-C	[CH3] + CC(C)(C)CC[CH]C(F)(F)F	91.0
C-H	CC([CH]CC(C)(C)C)C(F)(F)F + [H]	98.4
C-H	C[C](CCC(C)(C)C)C(F)(F)F + [H]	98.6
C-H	CC(C[CH]C(C)(C)C)C(F)(F)F + [H]	99.0
C-C	C[CH]CCC(C)(C)C + F[C](F)F	100.1
C-H	[CH2]C(C)(C)CCC(C)C(F)(F)F + [H]	102.0
C-H	[CH2]C(CCC(C)(C)C)C(F)(F)F + [H]	102.5
C-F	CC(CCC(C)(C)C)[C](F)F + [F]	127.5

COc1cccc(CN)n1

bond	radicals formed	bond dissociation enthalpy (kcal/mol)
C-O	[CH3] + NCc1cccc([O])n1	72.3
C-N	[CH2]c1cccc(OC)n1 + [NH2]	74.2
C-H	COc1cccc([CH]N)n1 + [H]	76.9
C-C	COc1ccc[c]n1 + [CH2]N	93.0
C-H	[CH2]Oc1cccc(CN)n1 + [H]	98.4
N-H	COc1cccc(C[NH])n1 + [H]	100.1
C-O	C[O] + NCc1ccc[c]n1	104.3
C-H	COc1c[c]cc(CN)n1 + [H]	112.2
C-H	COc1cc[c]c(CN)n1 + [H]	114.3
C-H	COc1[c]ccc(CN)n1 + [H]	115.0

C#CCCC(=O)CC(=O)O

bond	radicals formed	bond dissociation enthalpy (kcal/mol)
C-C	C#C[CH2] + [CH2]C(=O)CC(=O)O	73.2
C-C	C#CCC[C]=O + [CH2]C(=O)O	78.4
C-C	C#CCCC([CH2])=O + O=[C]O	85.0
C-C	C#CC[CH2] + O=[C]CC(=O)O	86.1
C-H	C#C[CH]CC(=O)CC(=O)O + [H]	89.4
C-H	C#CCCC(=O)[CH]C(=O)O + [H]	91.4
C-H	C#CC[CH]C(=O)CC(=O)O + [H]	92.9
C-O	C#CCCC(=O)C[C]=O + [OH]	109.0
O-H	C#CCCC(=O)CC([O])=O + [H]	110.9
C-C	[C]#C + [CH2]CC(=O)CC(=O)O	125.5
C-H	[C]#CCCC(=O)CC(=O)O + [H]	133.3

CC(=O)CC(=O)NO

bond	radicals formed	bond dissociation enthalpy (kcal/mol)
N-O	CC(=O)CC([NH])=O + [OH]	72.5
O-H	CC(=O)CC(=O)N[O] + [H]	80.1
C-C	C[C]=O + [CH2]C(=O)NO	80.4
C-N	CC(=O)C[C]=O + [NH]O	80.6
C-C	[CH3] + O=[C]CC(=O)NO	86.9
N-H	CC(=O)CC(=O)[N]O + [H]	88.4
C-H	CC(=O)[CH]C(=O)NO + [H]	90.5
C-H	[CH2]C(=O)CC(=O)NO + [H]	97.6

CC(C)(C)C1COC(C(=O)O)C1

bond	radicals formed	bond dissociation enthalpy (kcal/mol)
C-H	CC(C)(C)C1CO[C](C(=O)O)C1 + [H]	84.6
C-C	C[C](C)C + O=C(O)C1C[CH]CO1	84.8
C-C	[CH3] + C[C](C)C1COC(C(=O)O)C1	86.6
C-C	CC(C)(C)C1C[CH]OC1 + O=[C]O	87.5
C-H	CC(C)(C)C1[CH]OC(C(=O)O)C1 + [H]	94.9
C-H	CC(C)(C)[C]1COC(C(=O)O)C1 + [H]	96.6
C-H	CC(C)(C)C1[CH]C(C(=O)O)OC1 + [H]	98.7
C-H	[CH2]C(C)(C)C1COC(C(=O)O)C1 + [H]	101.8
C-O	CC(C)(C)C1COC([C]=O)C1 + [OH]	109.5
O-H	CC(C)(C)C1COC(C([O])=O)C1 + [H]	110.8

C#CCNCCO

bond	radicals formed	bond dissociation enthalpy (kcal/mol)
C-N	C#C[CH2] + [NH]CCO	71.0
C-C	C#CCN[CH2] + [CH2]O	82.3
C-H	C#C[CH]NCCO + [H]	82.4
C-N	C#CC[NH] + [CH2]CO	86.3
C-H	C#CCN[CH]CO + [H]	92.9
C-H	C#CCNC[CH]O + [H]	94.4
C-O	C#CCNC[CH2] + [OH]	96.1
N-H	C#CC[N]CCO + [H]	96.4
O-H	C#CCNCC[O] + [H]	106.4
C-C	[C]#C + [CH2]NCCO	116.7
C-H	[C]#CCNCCO + [H]	132.9

NC(=O)C(N)C(=O)OCCO

bond	radicals formed	bond dissociation enthalpy (kcal/mol)
C-C	N[C]=O + N[CH]C(=O)OCCO	72.3
C-H	N[C](C(N)=O)C(=O)OCCO + [H]	74.9
C-C	N[CH]C(N)=O + O=[C]OCCO	79.4
C-N	NC(=O)[CH]C(=O)OCCO + [NH2]	84.4
C-C	[CH2]OC(=O)C(N)C(N)=O + [CH2]O	92.0
C-H	NC(=O)C(N)C(=O)OC[CH]O + [H]	95.4
C-O	NC(=O)C(N)C([O])=O + [CH2]CO	95.8
C-O	[CH2]COC(=O)C(N)C(N)=O + [OH]	99.4
C-H	NC(=O)C(N)C(=O)O[CH]CO + [H]	101.2
N-H	[NH]C(C(N)=O)C(=O)OCCO + [H]	102.4
C-O	NC(=O)C(N)[C]=O + [O]CCO	105.2
C-N	[NH2] + NC([C]=O)C(=O)OCCO	105.5
O-H	NC(=O)C(N)C(=O)OCC[O] + [H]	110.8
N-H	[NH]C(=O)C(N)C(=O)OCCO + [H]	117.3